**Tautomeric equilibria (computed, gas phase, 298.15 K, from a machine-learned potential, ±0.4 kcal/mol)**

tautomer A	tautomer B	ΔH (A to B) (kcal/mol)	ΔG (A to B) (kcal/mol)
O=C(O)C(CO)NBr	OCC(NBr)=C(O)O	18.0	17.6